# Reaction thermochemistry (computed, gas phase, 298.15 K, ±0.6 kcal/mol)

{"reaction": "CN(CCl)C(=O)CS(C)(=O)=O + hydrogen chloride (Cl) -> CN(C)C(=O)CS(C)(=O)=O + chlorine (ClCl)", "type": "reverse of the chlorination of a saturated carbon", "heat_of_reaction_kcal_per_mol": 30.5}
{"reaction": "CC(=O)N(C)C + dimethyl sulfone (CS(C)(=O)=O) -> CN(C)C(=O)CS(C)(=O)=O + methane (C)", "type": "reverse of the exchange of groups with methane", "heat_of_reaction_kcal_per_mol": -2.8}
{"reaction": "CN(C)C(=O)C(Cl)S(C)(=O)=O + hydrogen chloride (Cl) -> CN(C)C(=O)CS(C)(=O)=O + chlorine (ClCl)", "type": "reverse of the chlorination of a saturated carbon", "heat_of_reaction_kcal_per_mol": 22.0}
{"reaction": "dimethylamine (CNC) + CS(=O)(=O)CC(=O)O -> CN(C)C(=O)CS(C)(=O)=O + water (O)", "type": "reverse of the hydrolysis of the C(=O)-N bond", "heat_of_reaction_kcal_per_mol": -9.8}
{"reaction": "CN(CCl)C(=O)C[N+](=O)[O-] + hydrogen chloride (Cl) -> CN(C)C(=O)C[N+](=O)[O-] + chlorine (ClCl)", "type": "reverse of the chlorination of a saturated carbon", "heat_of_reaction_kcal_per_mol": 29.3}
{"reaction": "CN(C)C(=O)C(Cl)[N+](=O)[O-] + hydrogen chloride (Cl) -> CN(C)C(=O)C[N+](=O)[O-] + chlorine (ClCl)", "type": "reverse of the chlorination of a saturated carbon", "heat_of_reaction_kcal_per_mol": 22.6}
{"reaction": "dimethylamine (CNC) + O=C(O)C[N+](=O)[O-] -> CN(C)C(=O)C[N+](=O)[O-] + water (O)", "type": "reverse of the hydrolysis of the C(=O)-N bond", "heat_of_reaction_kcal_per_mol": -8.6}
{"reaction": "CC(=O)N(C)C + nitromethane (C[N+](=O)[O-]) -> CN(C)C(=O)C[N+](=O)[O-] + methane (C)", "type": "reverse of the exchange of groups with methane", "heat_of_reaction_kcal_per_mol": 0.2}